# Electron affinities of radicals (calculated, gas phase, 298.15 K, from a machine-learned potential, ±0.02 eV)

radical,anion,electron affinity (eV)
[O]C(=O)CNC(=O)CCO,O=C([O-])CNC(=O)CCO,4.233
O=C(O)[CH]NC(=O)CCO,O=C(O)[CH-]NC(=O)CCO,2.028
O=C(O)C[N]C(=O)CCO,O=C(O)C[N-]C(=O)CCO,3.933
O=C(O)CNC(=O)[CH]CO,O=C(O)CNC(=O)[CH-]CO,2.657
[CH2]C(=O)NCC(=O)Nc1cccc(C#N)c1,[CH2-]C(=O)NCC(=O)Nc1cccc(C#N)c1,2.610
CC(=O)[N]CC(=O)Nc1cccc(C#N)c1,CC(=O)[N-]CC(=O)Nc1cccc(C#N)c1,3.779
CC(=O)N[CH]C(=O)Nc1cccc(C#N)c1,CC(=O)N[CH-]C(=O)Nc1cccc(C#N)c1,2.108
CC(=O)NCC(=O)[N]c1cccc(C#N)c1,CC(=O)NCC(=O)[N-]c1cccc(C#N)c1,3.654